**Computed isomers (isolated molecules, 298.15 K)**

C6H11O2P (±0.19 kcal/mol):

isomer	relative enthalpy (kcal/mol)
CC(=O)/C=C(/O)P(C)C	9.9
CC(=O)/C=C(\O)P(C)C	0.0

C10H17N5O2S (±0.3 kcal/mol):

isomer	relative enthalpy (kcal/mol)
CSc1cncnc1NC[C@H]1COCO[C@H]1NN	2.7
CSc1cncnc1NC[C@H]1COCO[C@@H]1NN	0.0

C11H19N3O (±0.2 kcal/mol):

isomer	relative enthalpy (kcal/mol)
C#CN1[C@H](N(C)C)CCC[C@@H]1NC(C)=O	0.4
C#CN1[C@H](NC(C)=O)CCC[C@H]1N(C)C	0.0

C8H12O3 (±0.5 kcal/mol):

isomer	relative enthalpy (kcal/mol)
C#CC(CC(C)=O)(OC)OC	82.5
C#CCCOCOCC(C)=O	80.7
C=C(/C=C/COC)CC(=O)O	43.2
C=C[C@H]1CO[C@H](C(=O)OC)C1	40.1
C=C[C@H](O)C(=O)CCC(C)=O	34.3
C=C(C)CC(=O)[C@H](O)C(C)=O	33.4
COC(=O)[C@H]1CC[C@@H](C=O)C1	20.0
CC(=O)C[C@H]1C(=O)OC[C@@H]1C	9.3
CC(=O)OC1CCC(=O)CC1	5.8
O=C[C@H]1CCC[C@H](C(=O)O)C1	5.1
O=C[C@H]1CCCC[C@@H]1C(=O)O	4.3
C[C@H]1CCC(=O)[C@@H](C(=O)O)C1	0.0

C12H22N6OS (±0.3 kcal/mol):

isomer	relative enthalpy (kcal/mol)
CN(c1nnsn1)[C@]1(C)C[C@@H](C(C)(C)CC(N)=O)[C@H]1N	8.7
CN(c1nnsn1)[C@]1(C)C[C@H](C(C)(C)CC(N)=O)[C@@H]1N	8.0
CN(c1nnsn1)[C@]1(C)C[C@@H](C(C)(C)CC(N)=O)[C@@H]1N	6.8
CN(c1nnsn1)[C@]1(C)C[C@H](C(C)(C)CC(N)=O)[C@H]1N	0.0

C16H24N2O2S2 (±0.3 kcal/mol):

isomer	relative enthalpy (kcal/mol)
CS[C@H]1C[C@H](O)C[C@@](Oc2cnc3c(n2)CCCC3)(SC)C1	3.1
CS[C@H]1C[C@H](O)C[C@](Oc2cnc3c(n2)CCCC3)(SC)C1	1.4
CS[C@H]1C[C@@H](O)C[C@](Oc2cnc3c(n2)CCCC3)(SC)C1	0.5
CS[C@H]1C[C@@H](O)C[C@@](Oc2cnc3c(n2)CCCC3)(SC)C1	0.0